Computed enthalpies of homolysis (isolated molecules, 298.15 K, some bonds left out, machine-learned potential, ±2 kJ/mol)

CC(=O)OC(CC#N)N=O

bond	radicals formed	enthalpy of homolysis (kJ/mol)
C-C	[CH3] + N#CCC(N=O)O[C]=O	408
C-O	CC([O])=O + N#CC[CH]N=O	252
C-C	CC(=O)O[CH]N=O + [CH2]C#N	231
C-C	[CH2]C(N=O)OC(C)=O + [C]#N	492
C-N	CC(=O)O[CH]CC#N + [N]=O	164
C-H	[CH2]C(=O)OC(CC#N)N=O + [H]	413
C-H	CC(=O)O[C](CC#N)N=O + [H]	311
C-H	CC(=O)OC([CH]C#N)N=O + [H]	394

FC(F)(F)c1cc2ccc(S)cc2o1

bond	radicals formed	enthalpy of homolysis (kJ/mol)
C-F	[F] + F[C](F)c1cc2ccc(S)cc2o1	488
C-C	F[C](F)F + Sc1ccc2c[c]oc2c1	481
C-S	FC(F)(F)c1cc2cc[c]cc2o1 + [SH]	367
C-H	FC(F)(F)c1[c]c2ccc(S)cc2o1 + [H]	508
C-H	FC(F)(F)c1cc2[c]cc(S)cc2o1 + [H]	477
C-H	FC(F)(F)c1cc2c[c]c(S)cc2o1 + [H]	475
S-H	FC(F)(F)c1cc2ccc([S])cc2o1 + [H]	335
C-H	FC(F)(F)c1cc2ccc(S)[c]c2o1 + [H]	484

COc1ccnc(C(=O)O)c1

bond	radicals formed	enthalpy of homolysis (kJ/mol)
C-O	[CH3] + [O]c1ccnc(C(=O)O)c1	317
C-O	C[O] + O=C(O)c1c[c]ccn1	439
C-C	COc1c[c]ncc1 + O=[C]O	433
C-O	COc1ccnc([C]=O)c1 + [OH]	475
C-H	[CH2]Oc1ccnc(C(=O)O)c1 + [H]	416
C-H	COc1[c]cnc(C(=O)O)c1 + [H]	481
C-H	COc1c[c]nc(C(=O)O)c1 + [H]	459
O-H	COc1ccnc(C([O])=O)c1 + [H]	475
C-H	COc1[c]c(C(=O)O)ncc1 + [H]	485

CN(C)C1CCC(S(C)(=O)=O)C1=O

bond	radicals formed	enthalpy of homolysis (kJ/mol)
C-N	[CH3] + C[N]C1CCC(S(C)(=O)=O)C1=O	321
C-N	C[N]C + CS(=O)(=O)C1CC[CH]C1=O	287
C-S	CN(C)C1CC[CH]C1=O + C[S](=O)=O	268
C-S	CN(C)C1CCC([S](=O)=O)C1=O + [CH3]	308
C-H	[CH2]N(C)C1CCC(S(C)(=O)=O)C1=O + [H]	386
C-H	CN(C)[C]1CCC(S(C)(=O)=O)C1=O + [H]	297
C-H	CN(C)C1[CH]CC(S(C)(=O)=O)C1=O + [H]	414
C-H	CN(C)C1C[CH]C(S(C)(=O)=O)C1=O + [H]	409
C-H	CN(C)C1CC[C](S(C)(=O)=O)C1=O + [H]	393
C-H	[CH2]S(=O)(=O)C1CCC(N(C)C)C1=O + [H]	437

CN(CF)C(=O)CS(C)(=O)=O

bond	radicals formed	enthalpy of homolysis (kJ/mol)
C-N	[CH3] + CS(=O)(=O)CC(=O)[N]CF	388
C-N	C[N]C(=O)CS(C)(=O)=O + [CH2]F	402
C-F	[CH2]N(C)C(=O)CS(C)(=O)=O + [F]	456
C-N	C[N]CF + CS(=O)(=O)C[C]=O	401
C-C	CN([C]=O)CF + [CH2]S(C)(=O)=O	371
C-S	[CH2]C(=O)N(C)CF + C[S](=O)=O	286
C-S	CN(CF)C(=O)C[S](=O)=O + [CH3]	313
C-H	[CH2]N(CF)C(=O)CS(C)(=O)=O + [H]	398
C-H	CN([CH]F)C(=O)CS(C)(=O)=O + [H]	416
C-H	CN(CF)C(=O)[CH]S(C)(=O)=O + [H]	426
C-H	[CH2]S(=O)(=O)CC(=O)N(C)CF + [H]	438

COC(NC(=O)c1ccccc1)S(C)(=O)=O

bond	radicals formed	enthalpy of homolysis (kJ/mol)
C-O	C[O] + CS(=O)(=O)[CH]NC(=O)c1ccccc1	327
C-N	CO[CH]S(C)(=O)=O + [NH]C(=O)c1ccccc1	390
C-N	COC([NH])S(C)(=O)=O + O=[C]c1ccccc1	396
C-C	COC(N[C]=O)S(C)(=O)=O + [c]1ccccc1	426
C-S	CO[CH]NC(=O)c1ccccc1 + C[S](=O)=O	265
C-S	COC(NC(=O)c1ccccc1)[S](=O)=O + [CH3]	287
C-H	[CH2]OC(NC(=O)c1ccccc1)S(C)(=O)=O + [H]	405
C-H	CO[C](NC(=O)c1ccccc1)S(C)(=O)=O + [H]	397
N-H	COC([N]C(=O)c1ccccc1)S(C)(=O)=O + [H]	444
C-H	COC(NC(=O)c1[c]cccc1)S(C)(=O)=O + [H]	461
C-H	COC(NC(=O)c1c[c]ccc1)S(C)(=O)=O + [H]	473
C-H	COC(NC(=O)c1cc[c]cc1)S(C)(=O)=O + [H]	472

C#CCC1C=C(CC(=O)O)C1

bond	radicals formed	enthalpy of homolysis (kJ/mol)
C-C	[C]#C + [CH2]C1C=C(CC(=O)O)C1	523
C-C	C#C[CH2] + O=C(O)CC1=C[CH]C1	298
C-C	C#CCC1C=[C]C1 + [CH2]C(=O)O	417
C-C	C#CCC1C=C([CH2])C1 + O=[C]O	325
C-O	C#CCC1C=C(C[C]=O)C1 + [OH]	457
C-H	[C]#CCC1C=C(CC(=O)O)C1 + [H]	557
C-H	C#C[CH]C1C=C(CC(=O)O)C1 + [H]	372
C-H	C#CC[C]1C=C(CC(=O)O)C1 + [H]	383
C-H	C#CCC1[C]=C(CC(=O)O)C1 + [H]	468
C-H	C#CCC1C=C([CH]C(=O)O)C1 + [H]	338
O-H	C#CCC1C=C(CC([O])=O)C1 + [H]	459
C-H	C#CCC1[CH]C(CC(=O)O)=C1 + [H]	386